Calculated reaction thermochemistry (gas phase, 298.15 K, from a machine-learned potential, ±2 kJ/mol)

reaction                                                            type                                reaction enthalpy (kJ/mol)
OCC=NCCl + methane (C) = C=NCCl + ethanol (CCO)                     exchange of groups with methane     40.2
OCC=NCCl + hydrogen ([H][H]) = OCCNCCl                              hydrogenation of the C=N bond       -109.9
OCC=NCCl + chlorine (ClCl) = OCC=NC(Cl)Cl + hydrogen chloride (Cl)  chlorination of a saturated carbon  -117.7
OCC=NCCl + chlorine (ClCl) = OC(Cl)C=NCCl + hydrogen chloride (Cl)  chlorination of a saturated carbon  -133.6